**Computed geometry (gas phase, Å, at the energy minimum)**

6
C2H3Cl
C 0.10 0.26 0.69
H 0.58 0.37 -1.38
H -0.47 -0.23 1.45
Cl -1.00 -1.38 -1.13
C 0.02 -0.10 -0.59
H 0.76 1.07 0.96

Structure: C=CCl

25
C8H14O2S
O 1.59 1.99 -0.87
H 0.31 -1.48 2.50
C 0.36 -0.45 -0.03
H -0.27 -3.78 -0.38
C -1.72 -1.70 0.66
C 0.16 4.15 -1.22
O -0.45 2.94 -0.80
H 2.10 4.25 0.08
H -0.42 -2.53 -1.61
H 0.15 -3.17 2.02
C 0.50 -2.19 1.70
C -0.21 -1.77 0.41
H 1.43 -0.43 -0.21
H -0.65 4.79 -1.54
H -1.96 -0.99 1.44
H 1.15 -2.86 -0.88
C -0.31 0.69 -0.21
H 1.58 -2.25 1.55
H -2.08 -2.68 0.97
H -1.38 0.78 -0.06
C 0.08 -2.80 -0.68
H -2.26 -1.42 -0.24
S 1.02 5.04 0.09
H 0.85 3.96 -2.04
C 0.41 1.90 -0.65

Structure: CC(C)(C)/C=C/C(=O)OCS

29
C9H17FNP
C -0.13 1.08 -0.88
C -0.65 1.19 1.97
C 1.02 -2.13 1.66
C -1.53 1.87 0.93
H 0.91 -3.21 1.70
C -1.22 0.36 -3.03
H 0.83 0.28 -2.67
H -0.63 1.80 2.87
H -1.13 -0.03 -4.04
C 0.95 -2.37 -1.09
H 1.36 0.42 2.16
H 0.83 -3.45 -0.95
H 0.36 2.06 -0.92
H -2.58 1.87 1.25
H 0.64 -1.72 2.60
H 1.24 1.93 1.27
C 0.72 0.22 0.09
H 2.08 -1.89 1.56
C 0.76 0.96 1.43
H 2.01 -2.13 -1.08
C -0.14 0.54 -2.28
N -1.48 1.32 -0.39
H -2.21 0.63 -2.68
H -2.02 0.46 -0.42
H 1.74 0.14 -0.31
F -1.13 3.20 0.85
H -1.12 0.23 2.22
H 0.53 -2.11 -2.07
P 0.02 -1.51 0.24

Structure: C=C[C@H]1N[C@H](F)CC[C@H]1P(C)C

29
C9H17FNP
H 0.21 -0.84 -1.93
C 2.36 -1.39 -0.24
H -2.09 -3.07 1.52
H 2.79 0.53 -1.03
C 0.29 -0.61 0.87
H -2.95 2.16 1.19
C 0.13 0.47 -0.21
F 1.84 -2.61 -0.77
N 1.71 -1.01 0.95
H -1.02 2.43 -2.30
H -2.19 0.74 1.91
H 1.85 -1.69 1.67
H 0.68 0.81 -2.27
H -0.60 -2.31 -0.26
C -2.03 1.58 1.23
H -1.23 2.22 1.63
C -1.36 2.58 -1.27
H 3.40 -1.61 -0.02
P -1.64 0.95 -0.45
H -0.63 3.19 -0.74
C -1.45 -2.21 1.66
H -1.48 -1.71 2.62
H 0.06 -0.16 1.84
H 0.68 1.35 0.15
C 0.76 0.02 -1.53
C -0.64 -1.79 0.69
H 2.66 -0.75 -2.25
H -2.31 3.11 -1.32
C 2.22 -0.35 -1.33

Structure: C=C[C@H]1N[C@@H](F)CC[C@H]1P(C)C

25
C10H8F4N2S
C -0.12 -0.01 -1.04
N -0.47 -0.33 1.98
H 3.20 1.94 -1.44
H -1.39 1.37 1.20
H 1.50 -1.46 -3.91
C 1.86 0.53 -2.32
H 1.85 2.18 0.63
N -1.02 -3.27 -0.11
C 0.32 0.84 -0.00
H 0.43 -0.67 2.27
C -1.42 -0.79 -0.92
C 2.28 1.39 -1.32
C 1.52 1.53 -0.17
F -2.03 -0.85 -2.13
C 0.67 -0.20 -2.18
F -1.35 -1.59 3.60
F -1.04 0.51 4.06
H 0.17 1.70 1.93
H 2.45 0.41 -3.21
C -1.21 -2.18 -0.45
H -2.38 -0.12 2.74
F -2.32 -0.18 -0.12
S 0.24 -1.35 -3.46
C -0.38 0.98 1.33
C -1.37 -0.37 3.05

Structure: N#CC(F)(F)c1c(S)cccc1CNC(F)F